Bond dissociation enthalpies, calculated (isolated molecules, 298.15 K, ±2 kJ/mol)

OCC(Cc1ccncc1)C1CC1

bond: radicals formed; bond dissociation enthalpy (kJ/mol)
C-C: OC[CH]C1CC1 + [CH2]c1ccncc1; 322
C-C: [CH2]O + [CH](Cc1ccncc1)C1CC1; 355
C-H: OCC([CH]c1ccncc1)C1CC1 + hydrogen atom ([H]); 380
C-O: hydroxyl radical ([OH]) + [CH2]C(Cc1ccncc1)C1CC1; 398
C-H: O[CH]C(Cc1ccncc1)C1CC1 + hydrogen atom ([H]); 400
C-H: OC[C](Cc1ccncc1)C1CC1 + hydrogen atom ([H]); 407
C-C: OC[CH]Cc1ccncc1 + [CH]1CC1; 415
C-C: [CH2]C(CO)C1CC1 + [c]1ccncc1; 433
O-H: [O]CC(Cc1ccncc1)C1CC1 + hydrogen atom ([H]); 439
C-H: OCC(Cc1ccncc1)[C]1CC1 + hydrogen atom ([H]); 444
C-H: OCC(Cc1c[c]ncc1)C1CC1 + hydrogen atom ([H]); 448
C-H: OCC(Cc1ccncc1)C1[CH]C1 + hydrogen atom ([H]); 455
C-H: OCC(Cc1[c]cncc1)C1CC1 + hydrogen atom ([H]); 473

OCC(Cl)Cc1ccc(F)cc1

C-C: OC[CH]Cl + [CH2]c1ccc(F)cc1; 329
C-Cl: OC[CH]Cc1ccc(F)cc1 + chlorine atom ([Cl]); 364
C-C: [CH2]O + Fc1ccc(C[CH]Cl)cc1; 366
C-H: OCC(Cl)[CH]c1ccc(F)cc1 + hydrogen atom ([H]); 372
C-H: O[CH]C(Cl)Cc1ccc(F)cc1 + hydrogen atom ([H]); 401
C-O: hydroxyl radical ([OH]) + [CH2]C(Cl)Cc1ccc(F)cc1; 402
C-H: OC[C](Cl)Cc1ccc(F)cc1 + hydrogen atom ([H]); 411
C-C: [CH2]C(Cl)CO + Fc1cc[c]cc1; 434
O-H: [O]CC(Cl)Cc1ccc(F)cc1 + hydrogen atom ([H]); 447
C-H: OCC(Cl)Cc1[c]cc(F)cc1 + hydrogen atom ([H]); 472
C-H: OCC(Cl)Cc1c[c]c(F)cc1 + hydrogen atom ([H]); 482
C-F: OCC(Cl)Cc1cc[c]cc1 + fluorine atom ([F]); 530